Effects of one substituent, computed (gas phase, 298.15 K, ±0.03 eV):

Addition of hydrogen cyanide to the carbonyl group with C#N:

substituent	molecule	product	reaction enthalpy (eV)
methoxycarbonyl	COC(=O)C(=O)Cc1ccc(Cl)cc1	COC(=O)C(O)(C#N)Cc1ccc(Cl)cc1	-0.679
H	O=CCc1ccc(Cl)cc1	N#CC(O)Cc1ccc(Cl)cc1	-0.643
aminomethyl	NCC(=O)Cc1ccc(Cl)cc1	N#CC(O)(CN)Cc1ccc(Cl)cc1	-0.627
dimethylphosphino	CP(C)C(=O)Cc1ccc(Cl)cc1	CP(C)C(O)(C#N)Cc1ccc(Cl)cc1	-0.582
tert-butyl	CC(C)(C)C(=O)Cc1ccc(Cl)cc1	CC(C)(C)C(O)(C#N)Cc1ccc(Cl)cc1	-0.545
carboxy	O=C(O)C(=O)Cc1ccc(Cl)cc1	N#CC(O)(Cc1ccc(Cl)cc1)C(=O)O	-0.540
vinyl	C=CC(=O)Cc1ccc(Cl)cc1	C=CC(O)(C#N)Cc1ccc(Cl)cc1	-0.433

Bond dissociation enthalpy:

substituent	molecule	product	bond dissociation enthalpy (eV)
isopropenyl	C#CC(O)C(=O)CC(=C)C	C#CC(O)C(=O)[CH]C(=C)C + [H]	3.557
propynyl	C#CC(O)C(=O)CC#CC	C#CC(O)C(=O)[CH]C#CC + [H]	3.580
4-fluorophenyl	C#CC(O)C(=O)Cc1ccc(F)cc1	C#CC(O)C(=O)[CH]c1ccc(F)cc1 + [H]	3.592
benzyl	C#CC(O)C(=O)CCc1ccccc1	C#CC(O)C(=O)[CH]Cc1ccccc1 + [H]	4.013
nitro	C#CC(O)C(=O)C[N+](=O)[O-]	C#CC(O)C(=O)[CH][N+](=O)[O-] + [H]	4.143
H	C#CC(O)C(C)=O	C#CC(O)C([CH2])=O + [H]	4.177

Proton affinity:

substituent	molecule	product	proton affinity (eV)
cyano	N#CC(O)C(=O)OCF	N#CC(O)C(=O)[OH+]CF	6.994
nitro	O=C(OCF)C(O)[N+](=O)[O-]	O=C([OH+]CF)C(O)[N+](=O)[O-]	7.002
fluoro	O=C(OCF)C(O)F	O=C([OH+]CF)C(O)F	7.179
trifluoromethyl	O=C(OCF)C(O)C(F)(F)F	O=C([OH+]CF)C(O)C(F)(F)F	7.215
chloro	O=C(OCF)C(O)Cl	O=C([OH+]CF)C(O)Cl	7.245
bromo	O=C(OCF)C(O)Br	O=C([OH+]CF)C(O)Br	7.275
hydroxy	O=C(OCF)C(O)O	O=C([OH+]CF)C(O)O	7.469
mercapto	O=C(OCF)C(O)S	O=C([OH+]CF)C(O)S	7.501
formyl	O=CC(O)C(=O)OCF	O=CC(O)C(=O)[OH+]CF	7.518
H	O=C(CO)OCF	O=C(CO)[OH+]CF	7.526
ethynyl	C#CC(O)C(=O)OCF	C#CC(O)C(=O)[OH+]CF	7.542
carboxy	O=C(O)C(O)C(=O)OCF	O=C(O)C(O)C(=O)[OH+]CF	7.562
methoxy	COC(O)C(=O)OCF	COC(O)C(=O)[OH+]CF	7.600
methylthio	CSC(O)C(=O)OCF	CSC(O)C(=O)[OH+]CF	7.611
methyl	CC(O)C(=O)OCF	CC(O)C(=O)[OH+]CF	7.673
vinyl	C=CC(O)C(=O)OCF	C=CC(O)C(=O)[OH+]CF	7.684
ethyl	CCC(O)C(=O)OCF	CCC(O)C(=O)[OH+]CF	7.723
isopropyl	CC(C)C(O)C(=O)OCF	CC(C)C(O)C(=O)[OH+]CF	7.760
cyclopropyl	O=C(OCF)C(O)C1CC1	O=C([OH+]CF)C(O)C1CC1	7.800
phenyl	O=C(OCF)C(O)c1ccccc1	O=C([OH+]CF)C(O)c1ccccc1	7.815
benzyl	O=C(OCF)C(O)Cc1ccccc1	O=C([OH+]CF)C(O)Cc1ccccc1	7.870
tert-butyl	CC(C)(C)C(O)C(=O)OCF	CC(C)(C)C(O)C(=O)[OH+]CF	7.871